**Calculated reaction thermochemistry (isolated molecules, 298.15 K, ±3 kJ/mol)**

| reaction | heat of reaction (kJ/mol) | ΔG (kJ/mol) |
| --- | --- | --- |
| O=CC1CCC([N+](=O)[O-])C1 + chlorine, ClCl ⇌ O=CC1CC([N+](=O)[O-])CC1Cl + hydrogen chloride, Cl | -124 | -120 |